Calculated positions (Å), a relaxed molecule. Atoms in the order of the SMILES, hydrogens last

## C=CC/C=C/C=C/N

Bonds of each atom but hydrogen, with their lengths:
C1: C2 1.332, H9 1.080, H10 1.084
C2: C1 1.332, C3 1.502, H11 1.084
C3: C2 1.502, C4 1.500, H12 1.093, H13 1.093
C4: C3 1.500, C5 1.340, H14 1.086
C5: C4 1.340, C6 1.448, H15 1.087
C6: C5 1.448, C7 1.343, H16 1.085
C7: C6 1.343, N8 1.391, H17 1.083
N8: C7 1.391, H18 1.006, H19 1.005

19
C=CC/C=C/C=C/N
C 2.466 -3.122 0.331
C 1.441 -2.345 0.676
C 1.542 -0.867 0.922
C 0.724 -0.088 -0.065
C -0.324 0.682 0.260
C -1.133 1.414 -0.692
C -2.171 2.183 -0.324
N -2.929 2.980 -1.175
H 2.336 -4.178 0.146
H 3.465 -2.715 0.225
H 0.450 -2.775 0.764
H 2.592 -0.571 0.863
H 1.192 -0.635 1.931
H 1.001 -0.189 -1.110
H -0.599 0.776 1.307
H -0.873 1.335 -1.742
H -2.434 2.271 0.723
H -2.861 2.736 -2.149
H -3.884 3.110 -0.891